Calculated electron affinities of radicals (isolated molecules, 298.15 K, ±2 kJ/mol)

radical	anion	electron affinity (kJ/mol)
N#Cc1cccc(CCC[O])c1	N#Cc1cccc(CCC[O-])c1	236.4